**Calculated dissociation curves (gas phase, molecules kept rigid in the shapes that they have in contact, zero with the same shapes far apart, ±0.4 kJ/mol)**

**NCC(N)=O and CC, C···C**

distance (Å): energy (kJ/mol)
3.15: -4.3
3.35: -10.3
3.55: -11.6
3.75: -10.9
3.95: -9.4
4.25: -7.0
4.55: -4.9
5.05: -2.7
5.55: -1.6
6.55: -0.6
7.55: -0.3
9.55: -0.1

**C[S@@](=O)C[SiH3] and O=c1cccc[nH]1, O···H**

1.36: -32.4
1.56: -65.7
1.76: -72.9
1.96: -69.0
2.16: -60.9
2.46: -47.8
2.76: -36.5
3.26: -23.4
3.76: -15.5
4.76: -7.6
5.76: -4.1
7.76: -1.7

**CC(=S)C=O and COC, C···O**

2.30: -11.5
2.50: -21.4
2.70: -23.7
2.90: -22.4
3.10: -19.7
3.40: -15.2
3.70: -11.4
4.20: -7.0
4.70: -4.4
5.70: -1.9
6.70: -0.9
8.70: -0.3

**ClC(Cl)Cl and O=c1cccc[nH]1, Cl···H**

2.12: -16.5
2.32: -31.6
2.52: -35.1
2.72: -33.2
2.92: -29.2
3.22: -22.6
3.52: -17.1
4.02: -10.6
4.52: -6.8
5.52: -3.2
6.52: -1.7
8.52: -0.7

**CC[C@@H](Br)CO and N#Cc1ccccc1, O···C**

2.88: -13.9
3.08: -24.9
3.28: -27.4
3.48: -26.0
3.68: -23.0
3.98: -18.2
4.28: -14.0
4.78: -9.0
5.28: -5.9
6.28: -2.8
7.28: -1.5
9.28: -0.6

**C/N=C/Br and C=O, N···C**

2.41: -9.5
2.61: -16.8
2.81: -18.5
3.01: -17.5
3.21: -15.5
3.51: -12.3
3.81: -9.4
4.31: -6.1
4.81: -4.1
5.81: -2.0
6.81: -1.1
8.81: -0.5